Bond dissociation enthalpies, computed (gas phase, 298.15 K, from a machine-learned potential, ±3 kJ/mol)

Clc1ccc2cccnc2c1

bond,radicals formed,bond dissociation enthalpy (kJ/mol)
C-Cl,[Cl] + [c]1ccc2cccnc2c1,404.8
C-H,Clc1[c]cc2cccnc2c1 + [H],480.2
C-H,Clc1c[c]c2cccnc2c1 + [H],473.2
C-H,Clc1ccc2[c]ccnc2c1 + [H],470.9
C-H,Clc1ccc2c[c]cnc2c1 + [H],475.2
C-H,Clc1ccc2cc[c]nc2c1 + [H],444.9
C-H,Clc1[c]c2ncccc2cc1 + [H],488.3

FC(F)(F)c1ccc2ccc(Br)cc2n1

bond,radicals formed,bond dissociation enthalpy (kJ/mol)
C-F,[F] + F[C](F)c1ccc2ccc(Br)cc2n1,491.5
C-C,F[C](F)F + Brc1ccc2cc[c]nc2c1,429.6
C-Br,FC(F)(F)c1ccc2cc[c]cc2n1 + [Br],342.1
C-H,FC(F)(F)c1[c]cc2ccc(Br)cc2n1 + [H],480.3
C-H,FC(F)(F)c1c[c]c2ccc(Br)cc2n1 + [H],473.7
C-H,FC(F)(F)c1ccc2[c]cc(Br)cc2n1 + [H],474.3
C-H,FC(F)(F)c1ccc2c[c]c(Br)cc2n1 + [H],479.2
C-H,FC(F)(F)c1ccc2ccc(Br)[c]c2n1 + [H],487.8

FC(F)(F)c1ccc2ccc(Br)nc2c1

bond,radicals formed,bond dissociation enthalpy (kJ/mol)
C-F,[F] + F[C](F)c1ccc2ccc(Br)nc2c1,492.5
C-C,F[C](F)F + Brc1ccc2cc[c]cc2n1,460.2
C-Br,FC(F)(F)c1ccc2cc[c]nc2c1 + [Br],322.4
C-H,FC(F)(F)c1[c]cc2ccc(Br)nc2c1 + [H],479.9
C-H,FC(F)(F)c1c[c]c2ccc(Br)nc2c1 + [H],475.5
C-H,FC(F)(F)c1ccc2[c]cc(Br)nc2c1 + [H],473.2
C-H,FC(F)(F)c1ccc2c[c]c(Br)nc2c1 + [H],479.7
C-H,FC(F)(F)c1[c]c2nc(Br)ccc2cc1 + [H],489.0